Calculated proton affinities (gas phase, 298.15 K, ±0.5 kcal/mol)

N#CC(C#N)CCF:

ion formed	atom	proton affinity (kcal/mol)
N#CC(C#[NH+])CCF	N	179.6

CC(CC(=O)O)=NO:

ion formed	atom	proton affinity (kcal/mol)
CC(CC(=O)O)=[NH+]O	N	213.8

C#CCNS(=O)(=O)CO:

ion formed	atom	proton affinity (kcal/mol)
C#CCNS(=O)(=[OH+])CO	O	191.2
C#CCNS(=O)(=O)C[OH2+]	O	186.1

CC(=O)C1=CC1C:

ion formed	atom	proton affinity (kcal/mol)
CC(=[OH+])C1=CC1C	O	201.7

OCN1CCC(Cl)C1:

ion formed	atom	proton affinity (kcal/mol)
OC[NH+]1CCC(Cl)C1	N	225.0

CP(C)C1(C)CC1:

ion formed	atom	proton affinity (kcal/mol)
C[PH+](C)C1(C)CC1	P	231.9

CC(=O)C(C)(C)CS:

ion formed	atom	proton affinity (kcal/mol)
CC(=[OH+])C(C)(C)CS	O	198.7

N#CN1CCC(O)C1:

ion formed	atom	proton affinity (kcal/mol)
[NH+]#CN1CCC(O)C1	N	209.9
N#C[NH+]1CCC(O)C1	N	196.4
N#CN1CCC([OH2+])C1	O	185.6

CC(C)C(N)=O:

ion formed	atom	proton affinity (kcal/mol)
CC(C)C(N)=[OH+]	O	211.1

C1OOC(C2CC2)O1:

ion formed	atom	proton affinity (kcal/mol)
C1OOC(C2CC2)[OH+]1	O	185.1
C1OC(C2CC2)O[OH+]1	O	178.7